Effects of one substituent, computed (gas phase, 298.15 K, from a machine-learned potential, ±2 kJ/mol):

Bond dissociation enthalpy:

substituent	molecule	product	bond dissociation enthalpy (kJ/mol)
aminomethyl	C#Cc1cc(CN)no1	C#Cc1[c]c(CN)no1 + [H]	510
H	C#Cc1ccno1	C#Cc1[c]cno1 + [H]	510
methylthio	C#Cc1cc(SC)no1	C#Cc1[c]c(SC)no1 + [H]	512
oxiranyl	C#Cc1cc(C2CO2)no1	C#Cc1[c]c(C2CO2)no1 + [H]	512
bromo	C#Cc1cc(Br)no1	C#Cc1[c]c(Br)no1 + [H]	515

substituent	molecule	product	bond dissociation enthalpy (kJ/mol)
acetyl	CC(=O)c1ccc(CN)s1	CC(=O)c1[c]cc(CN)s1 + [H]	480
amino	NCc1ccc(N)s1	NCc1c[c]c(N)s1 + [H]	484
trifluoromethyl	NCc1ccc(C(F)(F)F)s1	NCc1c[c]c(C(F)(F)F)s1 + [H]	488
methylsulfonyl	CS(=O)(=O)c1ccc(CN)s1	CS(=O)(=O)c1[c]cc(CN)s1 + [H]	489
nitro	NCc1ccc([N+](=O)[O-])s1	NCc1c[c]c([N+](=O)[O-])s1 + [H]	494

Proton affinity:

substituent	molecule	product	proton affinity (kJ/mol)
H	COCCC(O)OC	COCCC(O)[OH+]C	879
chloromethyl	COCCC(O)(CCl)OC	COCCC(O)(CCl)[OH+]C	880
4-fluorophenyl	COCCC(O)(OC)c1ccc(F)cc1	COCCC(O)([OH+]C)c1ccc(F)cc1	888
4-chlorophenyl	COCCC(O)(OC)c1ccc(Cl)cc1	COCCC(O)([OH+]C)c1ccc(Cl)cc1	892
4-methoxyphenyl	COCCC(O)(OC)c1ccc(OC)cc1	COCCC(O)([OH+]C)c1ccc(OC)cc1	902